Calculated positions (Å) and forces (eV/Å, ±0.009), distorted molecules. Atoms in the order of the SMILES, hydrogens last

C=CNC(=S)NC#CC

Energy above the relaxed shape: 0.343 eV

{"atoms": ["C", "C", "N", "C", "S", "N", "C", "C", "C", "H", "H", "H", "H", "H", "H", "H", "H"],
 "positions": [[-0.412, 1.063, -2.913], [-1.288, 0.466, -2.088], [-0.896, 0.001, -0.823], [-1.712, -0.613, 0.042], [-3.343, -0.967, -0.197], [-1.155, -0.877, 1.259], [0.151, -0.618, 1.566], [1.259, -0.343, 1.832], [2.701, -0.034, 2.126], [0.573, 1.266, -2.612], [-0.785, 1.371, -3.876], [-2.259, 0.257, -2.367], [0.012, 0.234, -0.482], [-1.784, -1.37, 1.947], [3.267, -0.948, 2.183], [3.07, 0.614, 1.41], [2.735, 0.504, 3.083]],
 "forces": [[-1.784, -0.381, 0.188], [2.661, 0.315, 0.199], [-0.701, 0.088, -0.552], [-1.474, 0.029, 0.233], [0.804, 0.052, -0.061], [-0.122, -0.912, 1.444], [-4.252, -0.973, -0.772], [4.714, 1.04, 0.824], [-2.368, -0.847, 1.669], [1.126, 0.232, 0.128], [0.242, 0.103, -0.053], [-1.857, -0.43, -0.274], [0.621, 0.136, 0.03], [1.124, 0.898, -1.265], [0.273, -0.13, 0.001], [0.843, 1.098, -1.557], [0.15, -0.317, -0.184]]}

CC(=O)C[C@@H](N=O)[C@@H]1CO1

Energy above the relaxed shape: 0.295 eV

{"atoms": ["C", "C", "O", "C", "C", "N", "O", "C", "C", "O", "H", "H", "H", "H", "H", "H", "H", "H", "H"],
 "positions": [[-3.015, -0.154, 0.416], [-1.741, -0.68, -0.09], [-1.599, -1.587, -0.879], [-0.541, 0.038, 0.499], [0.659, -0.004, -0.416], [0.486, 0.801, -1.671], [-0.609, 1.289, -1.791], [1.921, 0.484, 0.24], [3.218, -0.093, -0.094], [2.541, -0.452, 1.117], [-3.265, 0.792, 0.005], [-3.864, -0.884, 0.004], [-3.123, -0.174, 1.466], [-0.806, 1.066, 0.752], [-0.281, -0.471, 1.431], [0.824, -1.021, -0.781], [1.89, 1.498, 0.625], [3.265, -0.878, -0.838], [4.116, 0.494, 0.045]],
 "forces": [[-3.433, -3.089, -2.001], [1.292, 0.372, 0.149], [-0.333, 0.044, 0.076], [0.327, -0.086, -0.084], [0.064, -0.001, 0.039], [-0.001, -0.004, 0.009], [-0.008, 0.007, -0.002], [-0.04, 0.02, -0.021], [0.04, -0.01, 0.003], [0.006, -0.014, 0.015], [0.137, 1.032, -0.187], [1.674, 1.493, 0.858], [0.271, 0.242, 1.185], [0.001, -0.02, -0.012], [0.005, 0.008, -0.014], [0.004, 0.002, -0.004], [0.005, 0.003, -0.003], [0.003, 0.003, -0.001], [-0.01, -0.003, -0.006]]}

COC(C)(CC(=O)O)OC

Energy above the relaxed shape: 0.521 eV

{"atoms": ["C", "O", "C", "C", "C", "C", "O", "O", "O", "C", "H", "H", "H", "H", "H", "H", "H", "H", "H", "H", "H", "H"],
 "positions": [[0.431, -1.905, -1.415], [-0.375, -1.511, -0.313], [-0.104, -0.246, 0.224], [-1.035, -0.104, 1.412], [1.363, -0.091, 0.624], [1.681, 1.189, 1.375], [2.331, 1.213, 2.383], [1.219, 2.319, 0.817], [-0.315, 0.768, -0.76], [-1.647, 0.878, -1.245], [0.49, -0.963, -2.32], [-0.048, -2.783, -1.836], [1.44, -2.17, -1.098], [-0.727, -0.799, 2.19], [-2.054, -0.347, 1.123], [-0.998, 0.909, 1.809], [1.654, -0.926, 1.254], [1.976, -0.098, -0.278], [0.665, 2.074, 0.055], [-2.306, 1.325, -0.499], [-1.601, 1.524, -2.116], [-2.031, -0.099, -1.534]],
 "forces": [[-0.02, 2.448, -2.143], [0.175, -0.042, -0.364], [0.024, 0.149, 0.001], [0.015, -0.008, 0.013], [0.012, -0.002, -0.022], [0.014, 0.013, 0.009], [-0.006, -0.013, 0.005], [-0.011, 0.007, -0.016], [-0.034, -0.01, 0.075], [-0.006, 0.012, 0.014], [-0.143, -2.844, 2.678], [-0.027, 0.141, -0.129], [0.019, 0.189, -0.111], [-0.003, -0.001, -0.004], [-0.017, -0.001, -0.002], [0.003, -0.006, -0.007], [0.001, -0.009, 0.015], [-0.013, -0.007, -0.002], [0.002, 0.0, 0.009], [0.016, -0.008, -0.02], [0.001, -0.004, 0.002], [0.001, -0.004, 0.002]]}